Calculated vibrations (isolated molecules, harmonic)

CP(C)CC(=O)NC(=O)N(O)c1nc(F)cnc1C(F)F, C10H12F3N4O3P:

Frequencies (harmonic, cm-1): 10, 24, 28, 38, 63, 80, 89, 103, 118, 138, 183, 188, 198, 206, 209, 226, 241, 249, 275, 286, 327, 350, 382, 418, 430, 439, 469, 486, 494, 537, 556, 589, 616, 656, 679, 690, 694, 731, 740, 766, 784, 793, 810, 837, 846, 867, 874, 906, 923, 944, 969, 978, 1070, 1096, 1132, 1146, 1164, 1200, 1212, 1230, 1261, 1282, 1313, 1319, 1333, 1346, 1382, 1408, 1432, 1456, 1466, 1470, 1476, 1480, 1506, 1532, 1555, 1615, 1621, 1754, 1775, 3025, 3028, 3076, 3116, 3116, 3129, 3130, 3160, 3161, 3218, 3498, 3536
Zero-point energy: 146.9 kcal/mol
Entropy at 298.15 K (vibrations below 60 cm^-1 counted as 60): 633.6 J/(mol K)
Rotational constants (GHz): 0.503, 0.148, 0.121

CP(C)CC(=O)Nc1nnsn1, C5H9N4OPS:

Frequencies (harmonic, cm-1): 28, 42, 54, 100, 159, 164, 206, 226, 241, 256, 295, 314, 364, 410, 530, 541, 591, 637, 656, 689, 725, 751, 754, 780, 792, 840, 846, 882, 915, 932, 947, 976, 1073, 1145, 1186, 1216, 1307, 1319, 1336, 1338, 1461, 1466, 1470, 1480, 1483, 1512, 1588, 1752, 3030, 3034, 3089, 3115, 3125, 3130, 3134, 3167, 3593
Zero-point energy: 96.1 kcal/mol
Entropy at 298.15 K (vibrations below 60 cm^-1 counted as 60): 472.4 J/(mol K)
Rotational constants (GHz): 1.452, 0.432, 0.375

CP(C)CC(=O)Oc1nc([N+](=O)[O-])no1, C6H8N3O5P:

Frequencies (harmonic, cm-1): 14, 26, 36, 37, 75, 99, 152, 186, 200, 215, 222, 243, 263, 310, 351, 363, 429, 461, 560, 576, 626, 647, 680, 697, 729, 772, 785, 791, 826, 840, 853, 878, 931, 947, 957, 975, 1025, 1068, 1098, 1202, 1234, 1329, 1331, 1337, 1344, 1426, 1456, 1463, 1470, 1478, 1485, 1545, 1625, 1642, 1851, 3033, 3036, 3089, 3122, 3126, 3130, 3131, 3157
Zero-point energy: 98.6 kcal/mol
Entropy at 298.15 K (vibrations below 60 cm^-1 counted as 60): 522.9 J/(mol K)
Rotational constants (GHz): 1.161, 0.270, 0.244